Isomers of C6H11NOSi, computed (gas phase, 298.15 K, from a machine-learned potential, ±0.4 kcal/mol)

isomer	enthalpy above the lowest of these (kcal/mol)
C=CCC[C@](O)([SiH3])C#N	43.7
N#C[C@](O)(C[SiH3])C1CC1	42.8
C=C(C)C[C@](O)([SiH3])C#N	38.7
CN(C)c1ccc([SiH3])o1	37.9
C[Si](C)(C)c1ccon1	17.6
C[Si](C)(C)C(=O)CC#N	0.0